Proton affinities (computed, gas phase, 298.15 K, from a machine-learned potential, ±2 kJ/mol)

C=Cc1ccnc(OC)c1:

{"ion_formed": "C=Cc1cc[nH+]c(OC)c1", "atom": "N", "proton_affinity_kj_per_mol": 948.8}
{"ion_formed": "C=Cc1ccnc([OH+]C)c1", "atom": "O", "proton_affinity_kj_per_mol": 786.8}

C=Cc1ccnc(S)c1:

{"ion_formed": "C=Cc1cc[nH+]c(S)c1", "atom": "N", "proton_affinity_kj_per_mol": 936.2}
{"ion_formed": "C=Cc1ccnc([SH2+])c1", "atom": "S", "proton_affinity_kj_per_mol": 789.8}